Enthalpies of isomers of C14H26N4 (calculated, isolated molecules, 298.15 K, ±0.012 eV)

| isomer | relative enthalpy (eV) |
| --- | --- |
| C1CCC(C/N=N/[C@@H]2C[C@H]3NCCC[C@@H]3N2)CC1 | 0.166 |
| C1CCC(C/N=N/[C@@H]2C[C@@H]3NCCC[C@H]3N2)CC1 | 0.162 |
| C1CCC(C/N=N/[C@@H]2C[C@@H]3NCCC[C@@H]3N2)CC1 | 0.000 |